# Acidities of Sc1nnns1 (computed, gas phase, 298.15 K, ±0.018 eV)

ion formed   atom  deprotonation enthalpy (eV)
[S-]c1nnns1  S     13.717